**Effects of one substituent, computed (gas phase, 298.15 K, machine-learned potential, ±2 kJ/mol)**

**Bond dissociation enthalpy**

substituent,molecule,product,bond dissociation enthalpy (kJ/mol)
4-chlorophenyl,C[Si](C)(C)c1ccc(-c2ccc(Cl)cc2)s1,C[Si](C)(C)c1[c]cc(-c2ccc(Cl)cc2)s1 + [H],476.9
amino,C[Si](C)(C)c1ccc(N)s1,C[Si](C)(C)c1[c]cc(N)s1 + [H],474.8
isopropyl,CC(C)c1ccc([Si](C)(C)C)s1,CC(C)c1c[c]c([Si](C)(C)C)s1 + [H],476.1
acetoxy,CC(=O)Oc1ccc([Si](C)(C)C)s1,CC(=O)Oc1c[c]c([Si](C)(C)C)s1 + [H],475.7
2-furyl,C[Si](C)(C)c1ccc(-c2ccco2)s1,C[Si](C)(C)c1[c]cc(-c2ccco2)s1 + [H],477.6
H,C[Si](C)(C)c1cccs1 (2-trimethylsilylthiophene),C[Si](C)(C)c1[c]ccs1 + [H],477.3

substituent,molecule,product,bond dissociation enthalpy (kJ/mol)
nitro,CC(=O)OCC(C)(C)[N+](=O)[O-],C[C](COC(C)=O)[N+](=O)[O-] + [CH3],363.2
acetamido,CC(=O)NC(C)(C)COC(C)=O,C[C](COC(C)=O)NC(C)=O + [CH3],345.8
ethyl,CCC(C)(C)COC(C)=O,CC[C](C)COC(C)=O + [CH3],365.0
methoxy,COC(C)(C)COC(C)=O,CO[C](C)COC(C)=O + [CH3],357.0
cyclopropyl,CC(=O)OCC(C)(C)C1CC1,C[C](COC(C)=O)C1CC1 + [CH3],355.5
acetyl,CC(=O)OCC(C)(C)C(C)=O,C[C](COC(C)=O)C(C)=O + [CH3],335.6
H,CC(=O)OCC(C)C,C[CH]COC(C)=O + [CH3],373.2
fluoro,CC(=O)OCC(C)(C)F,C[C](F)COC(C)=O + [CH3],379.4
aminomethyl,CC(=O)OCC(C)(C)CN,C[C](CN)COC(C)=O + [CH3],368.2
cyano,CC(=O)OCC(C)(C)C#N,C[C](C#N)COC(C)=O + [CH3],342.2
carbamoyl,CC(=O)OCC(C)(C)C(N)=O,C[C](COC(C)=O)C(N)=O + [CH3],339.3
amino,CC(=O)OCC(C)(C)N,C[C](N)COC(C)=O + [CH3],346.7
phenyl,CC(=O)OCC(C)(C)c1ccccc1,C[C](COC(C)=O)c1ccccc1 + [CH3],322.7
methylsulfonyl,CC(=O)OCC(C)(C)S(C)(=O)=O,C[C](COC(C)=O)S(C)(=O)=O + [CH3],367.7
methyl,CC(=O)OCC(C)(C)C,C[C](C)COC(C)=O + [CH3],369.2
ethynyl,C#CC(C)(C)COC(C)=O,C#C[C](C)COC(C)=O + [CH3],326.5
formyl,CC(=O)OCC(C)(C)C=O,C[C](C=O)COC(C)=O + [CH3],331.1
mercapto,CC(=O)OCC(C)(C)S,C[C](S)COC(C)=O + [CH3],346.6
methoxycarbonyl,COC(=O)C(C)(C)COC(C)=O,COC(=O)[C](C)COC(C)=O + [CH3],346.9
benzyl,CC(=O)OCC(C)(C)Cc1ccccc1,C[C](COC(C)=O)Cc1ccccc1 + [CH3],366.1
chloro,CC(=O)OCC(C)(C)Cl,C[C](Cl)COC(C)=O + [CH3],367.0
methylthio,CSC(C)(C)COC(C)=O,CS[C](C)COC(C)=O + [CH3],345.3
hydroxymethyl,CC(=O)OCC(C)(C)CO,C[C](CO)COC(C)=O + [CH3],369.5
dimethylamino,CC(=O)OCC(C)(C)N(C)C,C[C](COC(C)=O)N(C)C + [CH3],331.3
hydroxy,CC(=O)OCC(C)(C)O,C[C](O)COC(C)=O + [CH3],348.7
trifluoromethyl,CC(=O)OCC(C)(C)C(F)(F)F,C[C](COC(C)=O)C(F)(F)F + [CH3],373.4
bromo,CC(=O)OCC(C)(C)Br,C[C](Br)COC(C)=O + [CH3],370.4
carboxy,CC(=O)OCC(C)(C)C(=O)O,C[C](COC(C)=O)C(=O)O + [CH3],342.4
tert-butyl,CC(=O)OCC(C)(C)C(C)(C)C,C[C](COC(C)=O)C(C)(C)C + [CH3],349.8
acetoxy,CC(=O)OCC(C)(C)OC(C)=O,C[C](COC(C)=O)OC(C)=O + [CH3],368.3
isopropyl,CC(=O)OCC(C)(C)C(C)C,C[C](COC(C)=O)C(C)C + [CH3],361.4
vinyl,C=CC(C)(C)COC(C)=O,C=C[C](C)COC(C)=O + [CH3],310.9

**Proton affinity**

substituent,molecule,product,proton affinity (kJ/mol)
chloro,CS(=O)(=O)CC(O)CCl,CS(=O)(=O)CC([OH2+])CCl,824.1
methylthio,CSCC(O)CS(C)(=O)=O,CSCC([OH2+])CS(C)(=O)=O,850.2
phenyl,CS(=O)(=O)CC(O)Cc1ccccc1,CS(=O)(=O)CC([OH2+])Cc1ccccc1,856.1
vinyl,C=CCC(O)CS(C)(=O)=O,C=CCC([OH2+])CS(C)(=O)=O,850.6
methoxy,COCC(O)CS(C)(=O)=O,COCC([OH2+])CS(C)(=O)=O,857.5
acetyl,CC(=O)CC(O)CS(C)(=O)=O,CC(=O)CC([OH2+])CS(C)(=O)=O,871.6
hydroxymethyl,CS(=O)(=O)CC(O)CCO,CS(=O)(=O)CC([OH2+])CCO,886.0
nitroamino,CS(=O)(=O)CC(O)CN[N+](=O)[O-],CS(=O)(=O)CC([OH2+])CN[N+](=O)[O-],840.0
tert-butyl,CC(C)(C)CC(O)CS(C)(=O)=O,CC(C)(C)CC([OH2+])CS(C)(=O)=O,857.0
carboxy,CS(=O)(=O)CC(O)CC(=O)O,CS(=O)(=O)CC([OH2+])CC(=O)O,862.8
hydroxy,CS(=O)(=O)CC(O)CO,CS(=O)(=O)CC([OH2+])CO,848.0
formyl,CS(=O)(=O)CC(O)CC=O,CS(=O)(=O)CC([OH2+])CC=O,854.9
nitrooxy,CS(=O)(=O)CC(O)CO[N+](=O)[O-],CS(=O)(=O)CC([OH2+])CO[N+](=O)[O-],822.4
bromo,CS(=O)(=O)CC(O)CBr,CS(=O)(=O)CC([OH2+])CBr,826.3
methylsulfonyl,CS(=O)(=O)CC(O)CS(C)(=O)=O,CS(=O)(=O)CC([OH2+])CS(C)(=O)=O,849.8
acetoxy,CC(=O)OCC(O)CS(C)(=O)=O,CC(=O)OCC([OH2+])CS(C)(=O)=O,875.2
mercapto,CS(=O)(=O)CC(O)CS,CS(=O)(=O)CC([OH2+])CS,838.3
hydroperoxy,CS(=O)(=O)CC(O)COO,CS(=O)(=O)CC([OH2+])COO,852.6
benzyl,CS(=O)(=O)CC(O)CCc1ccccc1,CS(=O)(=O)CC([OH2+])CCc1ccccc1,874.2
cyclopropyl,CS(=O)(=O)CC(O)CC1CC1,CS(=O)(=O)CC([OH2+])CC1CC1,859.3
nitro,CS(=O)(=O)CC(O)C[N+](=O)[O-],CS(=O)(=O)CC([OH2+])C[N+](=O)[O-],822.5